Bonds broken and formed, computed (gas phase, 298.15 K, bond dissociation enthalpies in kcal/mol, ±0.5 kcal/mol):

Cc1ccc(CC(=O)CC(N)=O)cc1 + O → Cc1ccc(CC(=O)CO)cc1 + NC=O: ΔH 17.2 kcal/mol
  broken: C-C in Cc1ccc(CC(=O)CC(N)=O)cc1 82.6, O-H in O 118.6
  formed: C-O in Cc1ccc(CC(=O)CO)cc1 90.2, C-H in NC=O 93.8

CC(Cl)CO + Br → CC(Cl)CBr + O: ΔH -6.5 kcal/mol
  broken: C-O in CC(Cl)CO 95.3, Br-H in Br 87.2
  formed: C-Br in CC(Cl)CBr 70.4, O-H in O 118.6

NCCC(=O)CS + Cl → SCCl + NCCC=O: ΔH 14.9 kcal/mol
  broken: C-C in NCCC(=O)CS 77.5, Cl-H in Cl 103.0
  formed: C-Cl in SCCl 76.0, C-H in NCCC=O 89.6